A relaxed molecule: computed positions (Å); atoms in no particular order

N1: at (-0.59, -1.34, -1.40)
C2: at (-1.41, -0.52, -0.75)
C3: at (0.20, 0.45, 0.47)
H4: at (-0.30, 2.00, 1.88)
F5: at (1.46, 2.35, 1.00)
H6: at (-2.79, -1.27, -1.73)
H7: at (2.21, -0.28, 0.14)
F8: at (1.19, 0.86, 2.56)
C9: at (0.57, 1.47, 1.52)
N10: at (-1.09, 0.38, 0.18)
C11: at (1.17, -0.35, -0.12)
C12: at (0.70, -1.25, -1.07)
H13: at (1.38, -1.91, -1.60)
O14: at (-2.71, -0.59, -1.05)

SMILES: Oc1nccc(C(F)F)n1